Distorted molecules: calculated forces (eV/Å, ±0.009) and positions (Å); atoms in the order of the SMILES, hydrogens last

C[C@H]1C[C@H]1C(=O)O

Energy above the relaxed shape: 4.092 eV

atom Fx Fy Fz x y z
C1 2.161 1.760 -3.350 0.216 -0.744 -1.589
C2 0.777 -0.916 4.810 0.177 -1.145 -0.197
C3 -3.735 -2.769 -1.388 1.257 -0.384 0.854
C4 12.054 3.505 -17.356 -0.384 -0.135 0.944
C5 -0.201 9.835 -1.959 -0.772 1.110 0.471
O6 -1.891 -5.424 2.369 -0.159 2.085 -0.200
O7 0.592 -1.027 -0.081 -1.978 1.559 1.018
H8 -1.171 0.758 1.571 1.011 -1.291 -2.249
H9 0.162 -1.564 0.882 0.413 0.377 -1.779
H10 -1.294 -0.707 -0.067 -0.668 -0.826 -2.170
H11 0.765 2.906 -0.576 -0.087 -2.293 0.057
H12 -0.160 0.253 0.249 1.877 0.331 0.338
H13 -0.495 1.103 -0.709 1.671 -1.093 1.615
H14 -8.087 -6.796 15.922 -0.716 -0.415 1.651
H15 0.524 -0.915 -0.316 -2.073 2.522 0.860

O=CC[C@H](CCl)c1ccc(C(F)(F)F)cc1

Energy above the relaxed shape: 0.612 eV

atom Fx Fy Fz x y z
O1 -0.083 0.301 -0.062 4.207 0.086 -1.383
C2 -0.242 -1.483 0.210 3.707 1.064 -0.869
C3 0.273 0.819 2.569 2.268 1.114 -0.436
C4 0.462 -1.201 -3.508 1.432 -0.080 -0.709
C5 -1.913 0.125 1.808 1.234 -0.215 -2.316
Cl6 0.263 -0.496 0.043 0.355 1.244 -2.953
C7 0.815 1.866 -0.213 0.137 -0.224 -0.023
C8 -0.858 0.671 0.657 -0.624 0.910 0.234
C9 0.366 -2.884 0.111 -1.815 0.816 0.927
C10 1.009 1.034 -0.809 -2.283 -0.467 1.363
C11 -0.912 0.125 -1.366 -3.591 -0.613 2.070
F12 -0.202 0.305 0.333 -3.577 -1.641 2.910
F13 1.006 0.329 0.996 -4.610 -0.883 1.159
F14 0.129 -0.801 0.015 -3.952 0.522 2.698
C15 1.104 1.232 -0.587 -1.515 -1.582 1.067
C16 -2.144 -1.655 0.947 -0.266 -1.440 0.392
H17 0.167 0.670 0.040 4.328 1.917 -0.630
H18 -0.471 0.624 -0.447 1.860 2.020 -0.831
H19 0.469 -0.157 -1.383 2.223 1.304 0.700
H20 0.465 -0.235 0.308 1.998 -0.981 -0.528
H21 1.133 0.012 -0.442 2.146 -0.280 -2.835
H22 0.343 0.592 0.124 0.599 -1.095 -2.538
H23 0.139 -0.318 -0.175 -0.299 1.912 -0.032
H24 -1.030 1.780 0.360 -2.383 1.641 1.166
H25 -0.359 -1.299 0.379 -1.842 -2.526 1.375
H26 0.073 0.047 0.092 0.312 -2.328 0.173

C#C[C@H]1C(=O)N[C@@H]1C(C)C

Energy above the relaxed shape: 2.083 eV

atom Fx Fy Fz x y z
C1 1.546 1.287 -1.555 1.808 0.133 -3.125
C2 0.321 0.611 -3.462 1.575 -0.258 -1.987
C3 1.881 2.898 3.133 1.107 -0.772 -0.776
C4 -3.285 2.888 0.569 2.268 -0.810 0.367
O5 3.605 -2.236 -0.567 3.363 -1.128 0.569
N6 -4.521 -0.135 -3.968 1.543 -0.015 1.211
C7 1.638 -8.266 2.589 0.362 0.305 0.179
C8 1.116 -1.401 2.307 -1.025 -0.174 0.605
C9 -0.673 0.432 -0.266 -1.474 0.662 1.830
C10 3.109 -1.480 -2.750 -2.026 -0.128 -0.487
H11 -1.564 -1.604 3.049 2.274 0.627 -4.117
H12 -1.599 -2.366 -0.426 0.696 -1.704 -0.769
H13 1.144 1.018 2.192 1.664 0.495 2.014
H14 0.369 5.708 -2.100 0.387 1.214 -0.135
H15 -0.420 1.454 -0.100 -0.847 -1.268 0.910
H16 -0.672 -0.215 -0.415 -0.720 0.663 2.646
H17 1.124 0.056 -0.044 -2.496 0.353 2.182
H18 0.225 -0.686 0.180 -1.611 1.725 1.508
H19 -0.117 2.155 -0.993 -2.104 0.853 -0.804
H20 -0.669 1.094 1.524 -1.663 -0.757 -1.402
H21 -2.555 -1.212 1.104 -2.978 -0.411 -0.274

O=C(O)C/C=C/C=C\C=C/Br

Energy above the relaxed shape: 3.544 eV

atom Fx Fy Fz x y z
O1 1.597 -0.191 3.641 2.498 0.803 -2.965
C2 -2.432 -0.141 -8.225 3.076 0.518 -1.850
O3 -1.304 -0.393 10.542 4.256 -0.059 -1.985
C4 0.832 -1.395 3.783 2.379 0.635 -0.621
C5 -3.002 -1.418 2.602 0.929 0.932 -0.711
C6 10.415 1.537 -3.377 -0.123 0.265 0.149
C7 -8.741 -2.608 4.173 -1.333 0.648 -0.028
C8 5.473 2.381 -3.240 -2.450 0.020 0.746
C9 -7.262 1.043 0.050 -2.200 -1.041 1.583
C10 0.293 -0.238 0.769 -3.291 -1.616 2.175
Br11 1.435 -0.360 -0.183 -5.147 -1.016 2.130
H12 2.092 0.376 -8.916 4.468 -0.027 -2.802
H13 -0.513 1.624 -1.062 2.597 -0.334 0.003
H14 -0.566 0.031 0.249 2.987 1.392 -0.083
H15 0.348 -0.150 -0.244 0.557 1.762 -1.300
H16 -0.585 -0.680 0.569 0.340 -0.447 0.792
H17 -0.246 2.345 -2.170 -1.700 1.385 -0.611
H18 -2.241 0.478 -0.067 -3.369 0.400 0.500
H19 4.725 -1.999 1.014 -1.297 -1.355 1.752
H20 -0.319 -0.241 0.090 -3.155 -2.415 2.880

ClCc1cccc(Br)c1

Energy above the relaxed shape: 4.903 eV

atom Fx Fy Fz x y z
Cl1 0.994 1.145 2.073 1.420 -1.093 -2.884
C2 -6.570 4.831 -4.220 1.935 -0.123 -1.181
C3 6.819 -8.423 2.421 0.545 0.084 -0.461
C4 -4.437 11.135 -3.956 -0.323 0.984 -0.500
C5 6.891 -14.667 4.534 -1.452 1.305 0.283
C6 3.346 3.770 -5.334 -1.700 0.065 1.265
C7 -10.066 1.926 6.802 -0.699 -1.006 1.199
Br8 0.037 -0.651 0.149 -0.965 -2.230 2.621
C9 8.847 -0.173 -6.137 0.341 -0.972 0.554
H10 0.237 -1.695 -0.108 2.198 0.940 -1.492
H11 2.856 -2.534 2.049 2.670 -0.619 -0.749
H12 0.151 -2.812 1.616 -0.179 1.962 -1.281
H13 -6.569 7.678 -1.108 -2.066 1.966 0.191
H14 -1.668 -0.569 1.664 -2.520 0.179 1.868
H15 -0.869 1.041 -0.447 1.123 -1.768 0.718

FC(F)(F)O[C@H]1CCC=C[C@@H]1Oc1ccccc1

Energy above the relaxed shape: 0.293 eV

atom Fx Fy Fz x y z
F1 -0.018 0.001 0.003 -0.583 -2.794 1.270
C2 0.008 0.017 -0.001 0.750 -2.859 1.121
F3 0.010 -0.021 -0.004 1.070 -4.112 0.855
F4 0.002 -0.004 0.006 1.275 -2.533 2.310
O5 -0.003 0.020 0.002 1.192 -2.086 0.130
C6 0.001 -0.008 -0.006 0.991 -0.659 0.313
C7 -0.011 -0.037 -0.002 2.313 -0.002 0.648
C8 -0.013 0.019 -0.010 3.345 -0.275 -0.438
C9 0.010 -0.004 0.003 2.777 -0.046 -1.806
C10 0.011 -0.010 0.012 1.470 0.031 -2.057
C11 -0.021 -0.028 -0.017 0.420 -0.138 -1.004
O12 -0.020 0.077 0.014 -0.172 1.142 -0.796
C13 -0.246 0.035 0.095 -1.433 1.203 -0.267
C14 0.022 0.056 -0.009 -2.187 0.101 0.127
C15 0.103 0.341 -0.055 -3.468 0.302 0.643
C16 0.190 1.637 -0.189 -3.994 1.579 0.772
C17 2.627 -6.525 -0.641 -3.258 2.754 0.387
C18 -1.335 1.069 0.483 -1.954 2.491 -0.137
H19 0.007 -0.005 -0.006 0.260 -0.500 1.105
H20 0.004 0.010 0.001 2.662 -0.349 1.619
H21 -0.001 0.024 -0.003 2.124 1.070 0.721
H22 0.003 -0.013 0.000 3.705 -1.303 -0.364
H23 0.007 0.004 0.005 4.214 0.366 -0.293
H24 -0.006 -0.002 0.008 3.476 0.054 -2.627
H25 -0.008 0.005 -0.008 1.114 0.218 -3.061
H26 0.015 0.010 0.007 -0.336 -0.841 -1.362
H27 0.006 -0.039 -0.004 -1.805 -0.904 0.052
H28 -0.030 0.033 0.003 -4.047 -0.557 0.951
H29 -0.082 -0.146 0.043 -4.985 1.723 1.176
H30 -1.388 3.531 0.330 -3.622 3.674 0.473
H31 0.156 -0.049 -0.063 -1.348 3.328 -0.450

C=C[C@H](S/C=C\B(O)O)[N+](=O)[O-]

Energy above the relaxed shape: 5.263 eV

atom Fx Fy Fz x y z
C1 -1.480 -0.936 3.772 -2.193 0.823 -2.603
C2 1.097 1.419 3.965 -0.948 1.160 -2.430
C3 -4.668 -9.807 -1.397 -0.117 1.373 -1.152
S4 0.727 3.254 0.884 0.884 -0.252 -0.976
C5 -5.406 -8.940 0.717 1.952 0.321 0.457
C6 0.740 -0.216 -2.062 1.899 -0.471 1.576
B7 -6.292 -2.885 -0.837 1.356 -1.875 1.896
O8 -1.147 -2.196 0.823 1.843 -2.835 2.726
O9 4.229 2.224 0.631 -0.166 -2.250 1.420
N10 1.010 3.590 2.417 -1.402 1.120 0.144
O11 -0.280 -4.995 -1.698 -1.523 2.379 0.680
O12 0.581 2.424 -1.321 -1.799 0.066 0.652
H13 0.699 0.509 -2.050 -2.796 0.522 -1.664
H14 -0.868 -0.281 -1.474 -2.605 0.882 -3.551
H15 2.251 1.190 -4.041 -0.359 1.497 -3.143
H16 2.173 4.905 1.894 0.208 2.106 -0.610
H17 3.394 6.758 -0.408 2.372 1.161 0.498
H18 1.258 1.237 1.405 2.547 -0.238 2.353
H19 2.002 3.912 -1.664 1.244 -3.701 3.006
H20 -0.021 -1.166 0.443 -0.445 -1.429 0.944

CS[C@H]1N[C@@H]1C(C)C

Energy above the relaxed shape: 0.532 eV

atom Fx Fy Fz x y z
C1 -0.024 -0.018 0.003 -0.667 -3.698 0.631
S2 0.002 -0.003 0.005 -1.364 -2.054 0.891
C3 -0.004 -0.004 0.011 -0.009 -1.079 0.308
N4 -0.012 -0.001 0.012 0.198 -0.879 -1.138
C5 -0.002 -0.034 -0.010 -0.314 0.225 -0.313
C6 0.070 -0.121 -0.178 0.592 1.412 -0.134
C7 0.785 -1.705 -2.776 0.505 2.322 -1.352
C8 -0.025 0.069 -0.059 0.239 2.158 1.147
H9 0.002 0.005 0.004 -0.435 -3.858 -0.419
H10 0.017 0.013 -0.007 -1.421 -4.416 0.945
H11 0.005 0.001 0.002 0.227 -3.834 1.234
H12 0.001 -0.004 -0.008 0.910 -1.183 0.872
H13 0.013 0.019 0.006 -0.575 -1.315 -1.632
H14 -0.003 0.003 -0.001 -1.370 0.459 -0.419
H15 -0.006 0.002 0.006 1.612 1.027 -0.058
H16 0.072 -0.091 -0.162 1.185 3.168 -1.256
H17 0.036 -0.107 -0.162 -0.507 2.718 -1.461
H18 -0.935 1.993 3.303 0.810 1.667 -2.442
H19 -0.004 0.001 0.011 0.901 3.011 1.293
H20 0.007 0.002 0.007 -0.785 2.533 1.102
H21 0.005 -0.019 -0.005 0.320 1.508 2.018